Bond dissociation enthalpy by substituent, calculated (gas phase, 298.15 K, ±2 kJ/mol)

substituent: molecule | product | bond dissociation enthalpy (kJ/mol)
- amino: CN(C)c1cc(N)[nH]n1 | CN(C)C1=N[N]C(N)=C1 + [H] | 343
- hydroxy: CN(C)c1cc(O)[nH]n1 | CN(C)C1=N[N]C(O)=C1 + [H] | 344
- methoxy: COc1cc(N(C)C)n[nH]1 | COC1=CC(N(C)C)=N[N]1 + [H] | 353
- acetamido: CC(=O)Nc1cc(N(C)C)n[nH]1 | CC(=O)NC1=CC(N(C)C)=N[N]1 + [H] | 353
- fluoro: CN(C)c1cc(F)[nH]n1 | CN(C)C1=N[N]C(F)=C1 + [H] | 356
- mercapto: CN(C)c1cc(S)[nH]n1 | CN(C)C1=N[N]C(S)=C1 + [H] | 361
- acetoxy: CC(=O)Oc1cc(N(C)C)n[nH]1 | CC(=O)OC1=CC(N(C)C)=N[N]1 + [H] | 361
- cyclopropyl: CN(C)c1cc(C2CC2)[nH]n1 | CN(C)C1=N[N]C(C2CC2)=C1 + [H] | 362
- methylthio: CSc1cc(N(C)C)n[nH]1 | CSC1=CC(N(C)C)=N[N]1 + [H] | 362
- phenyl: CN(C)c1cc(-c2ccccc2)[nH]n1 | CN(C)C1=N[N]C(c2ccccc2)=C1 + [H] | 363
- carbamoyl: CN(C)c1cc(C(N)=O)[nH]n1 | CN(C)C1=N[N]C(C(N)=O)=C1 + [H] | 363
- vinyl: C=Cc1cc(N(C)C)n[nH]1 | C=CC1=CC(N(C)C)=N[N]1 + [H] | 364
- chloro: CN(C)c1cc(Cl)[nH]n1 | CN(C)C1=N[N]C(Cl)=C1 + [H] | 364
- bromo: CN(C)c1cc(Br)[nH]n1 | CN(C)C1=N[N]C(Br)=C1 + [H] | 366
- tert-butyl: CN(C)c1cc(C(C)(C)C)[nH]n1 | CN(C)C1=N[N]C(C(C)(C)C)=C1 + [H] | 367
- isopropyl: CC(C)c1cc(N(C)C)n[nH]1 | CC(C)C1=CC(N(C)C)=N[N]1 + [H] | 368
- cyano: CN(C)c1cc(C#N)[nH]n1 | CN(C)C1=N[N]C(C#N)=C1 + [H] | 368
- ethyl: CCc1cc(N(C)C)n[nH]1 | CCC1=CC(N(C)C)=N[N]1 + [H] | 369
- benzyl: CN(C)c1cc(Cc2ccccc2)[nH]n1 | CN(C)C1=N[N]C(Cc2ccccc2)=C1 + [H] | 369
- trifluoromethyl: CN(C)c1cc(C(F)(F)F)[nH]n1 | CN(C)C1=N[N]C(C(F)(F)F)=C1 + [H] | 369
- methyl: Cc1cc(N(C)C)n[nH]1 | CC1=CC(N(C)C)=N[N]1 + [H] | 370
- ethynyl: C#Cc1cc(N(C)C)n[nH]1 | C#CC1=CC(N(C)C)=N[N]1 + [H] | 371
- methylsulfonyl: CN(C)c1cc(S(C)(=O)=O)[nH]n1 | CN(C)C1=N[N]C(S(C)(=O)=O)=C1 + [H] | 372
- hydroxymethyl: CN(C)c1cc(CO)[nH]n1 | CN(C)C1=N[N]C(CO)=C1 + [H] | 372
- aminomethyl: CN(C)c1cc(CN)[nH]n1 | CN(C)C1=N[N]C(CN)=C1 + [H] | 373
- formyl: CN(C)c1cc(C=O)[nH]n1 | CN(C)C1=N[N]C(C=O)=C1 + [H] | 374
- nitro: CN(C)c1cc([N+](=O)[O-])[nH]n1 | CN(C)C1=N[N]C([N+](=O)[O-])=C1 + [H] | 375
- acetyl: CC(=O)c1cc(N(C)C)n[nH]1 | CC(=O)C1=CC(N(C)C)=N[N]1 + [H] | 375
- H: CN(C)c1cc[nH]n1 | CN(C)C1=N[N]C=C1 + [H] | 375
- carboxy: CN(C)c1cc(C(=O)O)[nH]n1 | CN(C)C1=N[N]C(C(=O)O)=C1 + [H] | 383
- methoxycarbonyl: COC(=O)c1cc(N(C)C)n[nH]1 | COC(=O)C1=CC(N(C)C)=N[N]1 + [H] | 383

- vinyl: C=CCC(C)COC | C=C[CH]C(C)COC + [H] | 360
- phenyl: COCC(C)Cc1ccccc1 | COCC(C)[CH]c1ccccc1 + [H] | 372
- ethynyl: C#CCC(C)COC | C#C[CH]C(C)COC + [H] | 376
- formyl: COCC(C)CC=O | COCC(C)[CH]C=O + [H] | 382
- amino: COCC(C)CN | COCC(C)[CH]N + [H] | 384
- dimethylamino: COCC(C)CN(C)C | COCC(C)[CH]N(C)C + [H] | 385
- acetyl: COCC(C)CC(C)=O | COCC(C)[CH]C(C)=O + [H] | 387
- methylthio: COCC(C)CSC | COCC(C)[CH]SC + [H] | 390
- acetamido: COCC(C)CNC(C)=O | COCC(C)[CH]NC(C)=O + [H] | 392
- cyano: COCC(C)CC#N | COCC(C)[CH]C#N + [H] | 393
- mercapto: COCC(C)CS | COCC(C)[CH]S + [H] | 394
- hydroxy: COCC(C)CO | COCC(C)[CH]O + [H] | 396
- carboxy: COCC(C)CC(=O)O | COCC(C)[CH]C(=O)O + [H] | 396
- methoxycarbonyl: COCC(C)CC(=O)OC | COCC(C)[CH]C(=O)OC + [H] | 397
- carbamoyl: COCC(C)CC(N)=O | COCC(C)[CH]C(N)=O + [H] | 400
- methoxy: COCC(C)COC | CO[CH]C(C)COC + [H] | 400
- nitro: COCC(C)C[N+](=O)[O-] | COCC(C)[CH][N+](=O)[O-] + [H] | 408
- cyclopropyl: COCC(C)CC1CC1 | COCC(C)[CH]C1CC1 + [H] | 409
- tert-butyl: COCC(C)CC(C)(C)C | COCC(C)[CH]C(C)(C)C + [H] | 409
- hydroxymethyl: COCC(C)CCO | COCC(C)[CH]CO + [H] | 412
- acetoxy: COCC(C)COC(C)=O | COCC(C)[CH]OC(C)=O + [H] | 413
- chloro: COCC(C)CCl | COCC(C)[CH]Cl + [H] | 413
- methyl: CCC(C)COC | C[CH]C(C)COC + [H] | 413
- benzyl: COCC(C)CCc1ccccc1 | COCC(C)[CH]Cc1ccccc1 + [H] | 414
- ethyl: CCCC(C)COC | CC[CH]C(C)COC + [H] | 414
- isopropyl: COCC(C)CC(C)C | COCC(C)[CH]C(C)C + [H] | 416
- methylsulfonyl: COCC(C)CS(C)(=O)=O | COCC(C)[CH]S(C)(=O)=O + [H] | 417
- bromo: COCC(C)CBr | COCC(C)[CH]Br + [H] | 418
- aminomethyl: COCC(C)CCN | COCC(C)[CH]CN + [H] | 418
- fluoro: COCC(C)CF | COCC(C)[CH]F + [H] | 420
- H: COCC(C)C | [CH2]C(C)COC + [H] | 426
- trifluoromethyl: COCC(C)CC(F)(F)F | COCC(C)[CH]C(F)(F)F + [H] | 426

- chloro: NCC(O)CCl | NC[C](O)CCl + [H] | 379
- mercapto: NCC(O)CS | NC[C](O)CS + [H] | 379
- methylsulfonyl: CS(=O)(=O)CC(O)CN | CS(=O)(=O)C[C](O)CN + [H] | 380
- methylthio: CSCC(O)CN | CSC[C](O)CN + [H] | 380
- acetoxy: CC(=O)OCC(O)CN | CC(=O)OC[C](O)CN + [H] | 383
- tert-butyl: CC(C)(C)CC(O)CN | CC(C)(C)C[C](O)CN + [H] | 384
- nitro: NCC(O)C[N+](=O)[O-] | NC[C](O)C[N+](=O)[O-] + [H] | 385
- fluoro: NCC(O)CF | NC[C](O)CF + [H] | 385
- isopropyl: CC(C)CC(O)CN | CC(C)C[C](O)CN + [H] | 387
- H: CC(O)CN | C[C](O)CN + [H] | 388
- benzyl: NCC(O)CCc1ccccc1 | NC[C](O)CCc1ccccc1 + [H] | 388
- phenyl: NCC(O)Cc1ccccc1 | NC[C](O)Cc1ccccc1 + [H] | 389
- aminomethyl: NCCC(O)CN | NCC[C](O)CN + [H] | 389
- vinyl: C=CCC(O)CN | C=CC[C](O)CN + [H] | 389
- carbamoyl: NCC(O)CC(N)=O | NC[C](O)CC(N)=O + [H] | 389
- trifluoromethyl: NCC(O)CC(F)(F)F | NC[C](O)CC(F)(F)F + [H] | 389
- methyl: CCC(O)CN | CC[C](O)CN + [H] | 389
- ethyl: CCCC(O)CN | CCC[C](O)CN + [H] | 390
- formyl: NCC(O)CC=O | NC[C](O)CC=O + [H] | 391
- methoxy: COCC(O)CN | COC[C](O)CN + [H] | 391
- dimethylamino: CN(C)CC(O)CN | CN(C)C[C](O)CN + [H] | 391
- cyclopropyl: NCC(O)CC1CC1 | NC[C](O)CC1CC1 + [H] | 391
- amino: NCC(O)CN | NC[C](O)CN + [H] | 392
- cyano: N#CCC(O)CN | N#CC[C](O)CN + [H] | 393
- ethynyl: C#CCC(O)CN | C#CC[C](O)CN + [H] | 393
- acetyl: CC(=O)CC(O)CN | CC(=O)C[C](O)CN + [H] | 393
- hydroxy: NCC(O)CO | NC[C](O)CO + [H] | 394
- methoxycarbonyl: COC(=O)CC(O)CN | COC(=O)C[C](O)CN + [H] | 394
- carboxy: NCC(O)CC(=O)O | NC[C](O)CC(=O)O + [H] | 397
- hydroxymethyl: NCC(O)CCO | NC[C](O)CCO + [H] | 400